Computed conformers (isolated molecules, atoms numbered as in the SMILES, hydrogens last, from a machine-learned potential, ±0.1 kcal/mol):

CC(C)(C)[C@H]1CCC[C@@H]1OO:

conformer: shape, ΔE (kcal/mol)
- 1: C1-C2-C5-C6 -65°; C8-C9-O10-O11 73°; C9-O10-O11-H29 -121°, 0.00
- 2: C1-C2-C5-C6 54°; C8-C9-O10-O11 175°; C9-O10-O11-H29 118°, 0.92
- 3: C1-C2-C5-C6 -176°; C8-C9-O10-O11 69°; C9-O10-O11-H29 -113°, 1.14
- 4: C1-C2-C5-C6 -176°; C8-C9-O10-O11 65°; C9-O10-O11-H29 115°, 1.16

CC(C)(C)[C@H]1CCC[C@H]1S(C)(=O)=O:

- 1: C1-C2-C5-C6 -178°; C8-C9-S10-C11 -52°, 0.00
- 2: C1-C2-C5-C6 -54°; C8-C9-S10-C11 66°, 1.43
- 3: C1-C2-C5-C6 -179°; C8-C9-S10-C11 -157°, 2.29
- 4: C1-C2-C5-C6 170°; C8-C9-S10-C11 -64°, 2.61
- 5: C1-C2-C5-C6 -70°; C8-C9-S10-C11 -173°, 3.55

CC(C)(C)[C@H]1CCC[C@@H]1S(C)(=O)=O:

- 1: C1-C2-C5-C6 -64°; C8-C9-S10-C11 70°, 0.00
- 2: C1-C2-C5-C6 -54°; C8-C9-S10-C11 59°, 0.73
- 3: C1-C2-C5-C6 56°; C8-C9-S10-C11 174°, 0.75
- 4: C1-C2-C5-C6 175°; C8-C9-S10-C11 -56°, 1.35
- 5: C1-C2-C5-C6 -57°; C8-C9-S10-C11 175°, 1.93